Isomers, calculated (gas phase, 298.15 K)

C15H22ClN5O2 (±1 kcal/mol):

isomer: ΔH relative to the lowest isomer listed (kcal/mol)
- CN[C@]1(NC(=O)Nc2cccc(CN)c2)CCC[C@@]1(Cl)C(N)=O: 0.0
- CNc1cncnc1OC[C@H]1NC[C@H]2[C@H](Cl)[C@@H](C=O)CC[C@H]2N1: 44.9

C16H31N3O (±0.3 kcal/mol):

- CC(C)[C@H]1CN[C@]2(C(C)C)[C@H](N(C)C)[C@@H](C(N)=O)C[C@H]12: 0.0
- CC(C)[C@H]1CN[C@]2(C(C)C)[C@H]1C[C@@H](C(N)=O)[C@@H]2N(C)C: 2.1
- CC(C)[C@H]1CN[C@]2(C(C)C)[C@H]1C[C@H](C(N)=O)[C@H]2N(C)C: 3.7
- CC(C)[C@H]1CN[C@]2(C(C)C)[C@H]1C[C@@H](C(N)=O)[C@H]2N(C)C: 6.5